# Enthalpies of isomers, computed (gas phase, 298.15 K)

## C8H13N (±0.4 kcal/mol)

{"isomer": "C=C[C@H]1C=CCC[C@@H]1N", "relative_enthalpy_kcal_per_mol": 0.0}
{"isomer": "C=CCC1=C[C@H](CN)C1", "relative_enthalpy_kcal_per_mol": 28.3}
{"isomer": "NC[C@H]1C=C1C1CCC1", "relative_enthalpy_kcal_per_mol": 55.5}
{"isomer": "NCC1=C[C@H]1C1CCC1", "relative_enthalpy_kcal_per_mol": 56.0}
{"isomer": "C=CC[C@H]1C=C1N(C)C", "relative_enthalpy_kcal_per_mol": 57.3}
{"isomer": "C=CCC1=C[C@H]1N(C)C", "relative_enthalpy_kcal_per_mol": 59.3}

## C7H11NOS (±0.2 kcal/mol)

{"isomer": "C=C[C@H](S)N/C=C\\C(C)=O", "relative_enthalpy_kcal_per_mol": 0.0}
{"isomer": "C=C[C@H](S)N/C=C/C(C)=O", "relative_enthalpy_kcal_per_mol": 5.0}

## C16H18N2 (±0.8 kcal/mol)

{"isomer": "c1ccc(CCCc2cccc3c2NCC3)nc1", "relative_enthalpy_kcal_per_mol": 0.0}
{"isomer": "Nc1ccc([C@H]2CC[C@@H](c3ccncc3)C2)cc1", "relative_enthalpy_kcal_per_mol": 1.9}
{"isomer": "c1cc([C@@H]2CC[C@@H](c3ccncc3)CC2)ccn1", "relative_enthalpy_kcal_per_mol": 2.3}
{"isomer": "c1cncc(CCCc2cnc3c(c2)CCC3)c1", "relative_enthalpy_kcal_per_mol": 2.5}
{"isomer": "N[C@H]1CC[C@@H](/C=N/c2ccc3ccccc3c2)C1", "relative_enthalpy_kcal_per_mol": 6.8}
{"isomer": "CN(/C=C/c1ccccc1)Cc1ccc(N)cc1", "relative_enthalpy_kcal_per_mol": 17.9}
{"isomer": "c1cnc2ccc3c(c2c1)CCN3CCC1CC1", "relative_enthalpy_kcal_per_mol": 23.9}
{"isomer": "C=C(C1CCC1)N(C)c1cccc2cnccc12", "relative_enthalpy_kcal_per_mol": 37.7}

## C6H11NOS (±0.4 kcal/mol)

{"isomer": "C=C(C)CNC(=O)CS", "relative_enthalpy_kcal_per_mol": 0.0}
{"isomer": "C=CCNC(=O)CSC", "relative_enthalpy_kcal_per_mol": 4.6}
{"isomer": "O=C(CC1CC1)NCS", "relative_enthalpy_kcal_per_mol": 8.6}

## C15H20N2O (±0.3 kcal/mol)

{"isomer": "C(=C\\[C@H]1CC[C@H]2CC[C@]23CCC[C@H]13)/c1cnon1", "relative_enthalpy_kcal_per_mol": 0.0}
{"isomer": "C(=C/[C@H]1CC[C@@H]2CC[C@@]23CCC[C@@H]13)/c1cnon1", "relative_enthalpy_kcal_per_mol": 4.0}
{"isomer": "C(=C/[C@H]1CC[C@H]2CC[C@]23CCC[C@@H]13)/c1cnon1", "relative_enthalpy_kcal_per_mol": 8.6}
{"isomer": "C(=C/[C@H]1CC[C@H]2CC[C@@]23CCC[C@@H]13)/c1cnon1", "relative_enthalpy_kcal_per_mol": 14.3}

## C3H2N4O3S (±0.2 kcal/mol)

{"isomer": "O=[N+]([O-])c1nsnc1/C=N/O", "relative_enthalpy_kcal_per_mol": 0.0}
{"isomer": "O=[N+]([O-])c1nsnc1/C=N\\O", "relative_enthalpy_kcal_per_mol": 0.8}